Tautomeric equilibria (computed, isolated molecules, 298.15 K, machine-learned potential, ±2 kJ/mol):

tautomer A: tautomer B; ΔH (A to B) (kJ/mol); ΔG (A to B) (kJ/mol)
OC1=C(c2ccc(C(F)(F)F)cc2)CO1: O=C1OCC1c1ccc(C(F)(F)F)cc1; -105.2; -102.7
OC1=C(c2ccc(Cl)cc2)CO1: O=C1OCC1c1ccc(Cl)cc1; -108.8; -106.7
O=[N+]([O-])c1ccc(C2=C(O)OC2)cc1: O=C1OCC1c1ccc([N+](=O)[O-])cc1; -101.7; -99.7
OC1=C(c2ccco2)CO1: O=C1OCC1c1ccco1; -112.1; -110.7
OC1=C(c2cccs2)CO1: O=C1OCC1c1cccs1; -113.2; -110.6
OC1=C(c2ccncc2)CO1: O=C1OCC1c1ccncc1; -104.4; -102.1
O=C1OCC1=C1C=CNC=C1: O=C1OCC1c1ccncc1; -51.9; -50.6
O=CC1=C(O)OC1: O=CC1COC1=O; -86.3; -87.3
O=C1OCC1=CO: O=CC1COC1=O; -21.4; -23.0
C#CC1COC(O)=C1C(N)=O: C#CC1COC(=O)C1C(N)=O; -43.3; -45.5
C#CC1COC(=O)C1C(=N)O: C#CC1COC(=O)C1C(N)=O; -55.1; -57.1
C#CC1COC(=O)C1=C(N)O: C#CC1COC(=O)C1C(N)=O; -31.5; -34.2
C#CC1COC(O)=C1C(=N)O: C#CC1COC(=O)C1C(N)=O; -101.2; -104.4